Calculated geometry (isolated molecules, Å, at the energy minimum)

30
C10H15N3O2
H 0.6272 2.8953 -0.7599
H 2.5537 0.7862 -0.1983
H -5.2204 -0.7350 -0.2572
C 1.1267 -1.8293 1.1975
H -0.9506 2.5787 -0.0170
C 1.8888 0.8725 0.6662
H 2.8391 -1.9085 2.4898
C 2.5120 -1.3638 1.6028
H -0.8069 2.7244 -1.7670
H 3.2098 -1.5933 0.7946
C -1.5141 -0.7120 -2.3649
O -4.5033 -0.1976 0.0994
H -0.1680 0.4243 1.1245
N -2.6506 -1.3406 -2.6129
H 1.7732 1.9319 0.8954
H 0.6231 0.6425 -1.7920
C -0.3111 2.3566 -0.8698
H 1.1157 -2.8824 0.9254
H 0.4214 -1.6776 2.0247
H 1.8805 0.3391 2.7476
H 3.4914 0.5114 2.0725
C 2.4895 0.1376 1.8617
H -0.7062 -0.8889 -3.0594
C 0.5415 0.2705 0.2983
C -1.3573 0.1325 -1.2578
C -0.0688 0.8530 -0.9730
O 0.6668 -1.1246 0.0548
C -3.4705 -0.3572 -0.7333
N -2.3656 0.3158 -0.4202
N -3.6670 -1.1618 -1.7727

Structure: C[C@H](c1cnnc(O)n1)[C@@H]1CCCCO1